Enthalpies of isomers (computed, gas phase, 298.15 K, machine-learned potential, ±1.4 kJ/mol)

**C15H15N3O3**

| isomer | enthalpy above the lowest of these (kJ/mol) |
| --- | --- |
| C[C@@H]1Cc2cccc(C(=O)c3nnc[nH]3)c2C[C@H]1C(=O)O | 0 |
| C[C@@H]1Cc2cccc(C(=O)c3nnc[nH]3)c2C[C@@H]1C(=O)O | 5 |

**C7H11F2O2P**

| isomer | enthalpy above the lowest of these (kJ/mol) |
| --- | --- |
| CP(C)CC(=O)/C=C(\O)C(F)F | 0 |
| CP(C)/C=C/C(=O)OCC(F)F | 20 |
| CP(C)C(=O)CCC(=O)C(F)F | 22 |

**C13H20N6O2S2**

| isomer | enthalpy above the lowest of these (kJ/mol) |
| --- | --- |
| CCS[C@@]1(C)[C@@H](C#N)N(C)c2c(NN)cncc2[C@@H]1S(N)(=O)=O | 0 |
| CCS[C@@]1(C)[C@H](C#N)N(C)c2c(NN)cncc2[C@H]1S(N)(=O)=O | 8 |
| CCS[C@]1(C)[C@H](C#N)N(C)c2c(NN)cncc2[C@@H]1S(N)(=O)=O | 28 |
| CCS[C@@]1(C)[C@H](C#N)N(C)c2c(NN)cncc2[C@@H]1S(N)(=O)=O | 28 |